Calculated electron affinities of radicals (gas phase, 298.15 K, ±2 kJ/mol):

| radical | anion | electron affinity (kJ/mol) |
| --- | --- | --- |
| [CH2]C(=O)NC1CCCC1 | [CH2-]C(=O)NC1CCCC1 | 149 |
| CC(=O)[N]C1CCCC1 | CC(=O)[N-]C1CCCC1 | 257 |
| [C]#CCC=NCCC=C | [C-]#CCC=NCCC=C | 303 |